Bonds broken and formed, calculated (isolated molecules, 298.15 K, bond dissociation enthalpies in kcal/mol, machine-learned potential, ±0.5 kcal/mol)

CN(C)C1CCCC1C(=O)O + hydrogen chloride (Cl) -> O=C(O)C1CCCC1Cl + dimethylamine (CNC)
Broken: C-N in CN(C)C1CCCC1C(=O)O 78.7, Cl-H in hydrogen chloride (Cl) 103.0
Formed: C-Cl in O=C(O)C1CCCC1Cl 82.7, N-H in dimethylamine (CNC) 93.8
ΔH = 181.7 - 176.5 = 5.2 kcal/mol